Calculated enthalpies of isomers (isolated molecules, 298.15 K):

C6H10NO4P (±2 kJ/mol)

| isomer | ΔH relative to the lowest isomer listed (kJ/mol) |
| --- | --- |
| CP(C)COC(=O)/C=C/[N+](=O)[O-] | 680 |
| CP(C)CC(=O)C(=O)C[N+](=O)[O-] | 662 |
| CP(C)C(=O)CCC(=O)[N+](=O)[O-] | 658 |
| CP(C)[C@@H]1COC(=O)[C@H]1[N+](=O)[O-] | 618 |
| CP(C)[C@@H]1C(=O)OC[C@H]1[N+](=O)[O-] | 599 |
| CP(C)/C=N/OC(=O)CC(=O)O | 465 |
| N#C[C@@H]1CCC[C@@H]1OP(=O)(O)O | 0 |

C7H11NO3 (±2 kJ/mol)

| isomer | ΔH relative to the lowest isomer listed (kJ/mol) |
| --- | --- |
| COC[C@@](O)(C#N)CC(C)=O | 134 |
| CC#CCC(O)(O)NC(C)=O | 108 |
| C=C[C@@H](O)CC(=O)CC(N)=O | 57 |
| CC(=O)NC[C@@H](C=O)C(C)=O | 25 |
| C=C[C@@H](CNC(C)=O)C(=O)O | 0 |

C9H14N4O3S (±1.1 kJ/mol)

| isomer | ΔH relative to the lowest isomer listed (kJ/mol) |
| --- | --- |
| CC(C)(C)c1c(/C=N\O)cnnc1S(N)(=O)=O | 7 |
| CC(C)(C)c1c(/C=N/O)cnnc1S(N)(=O)=O | 0 |

C9H12O4 (±1 kJ/mol)

| isomer | ΔH relative to the lowest isomer listed (kJ/mol) |
| --- | --- |
| C=CC[C@@H]1C(=O)OC[C@@H]1CC(=O)O | 6 |
| C=CC[C@@H]1C(=O)OC[C@H]1CC(=O)O | 0 |

C4H7FS (±0.7 kJ/mol)

| isomer | ΔH relative to the lowest isomer listed (kJ/mol) |
| --- | --- |
| CS/C=C(/C)F | 2 |
| CS/C=C(\C)F | 0 |

C11H13NS (±1 kJ/mol)

| isomer | ΔH relative to the lowest isomer listed (kJ/mol) |
| --- | --- |
| C=C[C@@H](S)N/C=C\c1ccccc1 | 1 |
| C=C[C@@H](S)N/C=C/c1ccccc1 | 0 |

C14H22ClN5O3 (±1.4 kJ/mol)

| isomer | ΔH relative to the lowest isomer listed (kJ/mol) |
| --- | --- |
| CNC[C@@](C)(C(=O)O[C@@H]1C[C@@H]2NCCC[C@H]2N1)c1noc(Cl)n1 | 19 |
| CNC[C@@](C)(C(=O)O[C@@H]1C[C@@H]2NCCC[C@@H]2N1)c1noc(Cl)n1 | 13 |
| CNC[C@@](C)(C(=O)O[C@@H]1C[C@H]2NCCC[C@H]2N1)c1noc(Cl)n1 | 11 |
| CNC[C@@](C)(C(=O)O[C@H]1C[C@@H]2NCCC[C@@H]2N1)c1noc(Cl)n1 | 0 |

C19H23N3S (±4 kJ/mol)

| isomer | ΔH relative to the lowest isomer listed (kJ/mol) |
| --- | --- |
| c1cc(CSc2ccc3c[nH]nc3c2)n(CCCC2CCC2)c1 | 94 |
| CSc1ccccc1[C@@H](C)c1cccn1CCCc1ccn[nH]1 | 0 |